Geometry (calculated, gas phase, Å, at the energy minimum)

CCc1c(Br)ncnc1CCc1cc(N)[nH]n1, C11H14BrN5

Rotational constants (GHz): 0.497, 0.278, 0.233

31
CCc1c(Br)ncnc1CCc1cc(N)[nH]n1
C -0.16 -0.97 -1.03
H 2.39 2.39 0.15
H -1.33 -0.71 3.82
H -0.83 0.66 -3.18
N 0.57 -3.25 -0.78
H -2.49 0.98 -2.67
N -1.61 0.22 3.55
N 2.17 -1.51 -0.92
C -0.38 -2.35 -0.90
C -1.68 0.26 -2.60
H 0.88 -0.67 2.16
H 2.61 -3.51 -0.69
H -1.62 2.67 2.42
C 0.43 0.29 2.03
H -2.57 0.19 3.23
Br -2.15 -3.04 -0.89
H -2.14 -0.34 -0.59
C 0.87 1.35 1.20
H -0.98 0.96 -0.68
H 2.53 0.85 -1.77
C 2.03 1.36 0.26
C 1.65 0.82 -1.13
H 2.84 0.76 0.66
C 1.19 -0.61 -1.04
N 0.04 2.39 1.25
N -0.93 2.00 2.12
C 1.82 -2.78 -0.79
C -1.28 0.03 -1.15
C -0.74 0.76 2.60
H 0.88 1.46 -1.57
H -2.00 -0.67 -3.07

CC(C)(C)COC(=O)CN, C7H15NO2

Rotational constants (GHz): 3.035, 0.590, 0.559

25
CC(C)(C)COC(=O)CN
O 1.29 -2.41 0.29
N 4.06 -1.80 0.46
H -0.20 1.92 1.11
C 1.63 -1.26 0.23
H 3.26 -0.20 -0.61
H -3.07 -0.43 -1.09
H -1.18 0.74 -2.32
C -1.04 1.39 -1.45
H -0.74 -1.27 -0.84
C -1.44 0.67 -0.17
H 3.98 -2.47 -0.30
H -3.54 1.11 -0.37
H -1.66 2.27 -1.60
H -1.86 2.48 0.93
C -2.90 0.24 -0.24
O 0.78 -0.23 0.09
C -0.61 -0.59 0.01
H 0.00 1.70 -1.42
H -3.21 -0.28 0.67
H -0.89 -1.12 0.92
C 3.06 -0.77 0.30
H -1.51 1.09 1.96
H 3.87 -2.33 1.30
H 3.13 -0.06 1.12
C -1.24 1.60 1.03

C=CC[C@H]1COC(=O)[C@H]1OC(C)=O, C9H12O4

Rotational constants (GHz): 1.319, 0.511, 0.425

25
C=CC[C@H]1COC(=O)[C@H]1OC(C)=O
C -1.44 2.16 -1.15
H -3.19 2.28 0.01
C 1.17 -3.59 -1.10
C 1.62 -2.44 -0.25
H 1.15 2.10 1.79
H -1.69 0.38 -0.00
H -0.83 2.65 -1.90
H 1.98 -4.30 -1.19
H -0.80 0.15 -1.50
C 0.15 -0.56 1.88
C 0.92 -0.36 0.58
H -2.86 3.71 -1.12
C -0.94 0.83 -0.66
H 1.11 1.50 -0.54
O 0.71 -1.43 -0.31
O -0.21 0.65 2.35
O 2.62 -2.39 0.40
H 0.32 -4.06 -0.62
H -0.56 2.44 1.41
H 1.98 -0.29 0.83
C -2.55 2.75 -0.73
H 0.86 -3.24 -2.08
C 0.39 0.97 0.08
O -0.13 -1.60 2.40
C 0.22 1.68 1.43

NN[C@]12C[C@H](C#Cc3nnsc3F)CC[C@@H]1CC[C@H]2C(F)F, C14H17F3N4S

Rotational constants (GHz): 0.608, 0.113, 0.109

39
NN[C@]12C[C@H](C#Cc3nnsc3F)CC[C@@H]1CC[C@H]2C(F)F
C 0.78 -1.63 1.26
C 0.35 -1.88 -0.12
C 1.52 -1.16 3.73
H 0.10 0.02 -2.65
H 0.91 2.60 -1.28
H -1.19 1.78 2.11
H -1.44 2.32 -3.16
C 1.49 -1.61 -1.12
F -3.77 1.33 -2.58
F -2.25 -0.10 -3.23
H -1.32 -1.54 -1.41
C 0.42 2.04 -2.07
S 2.26 -1.29 6.13
H 2.16 0.34 -0.43
C -2.81 0.48 -2.12
H -0.99 0.16 2.14
C -0.66 0.38 -0.71
C -1.80 1.24 -1.30
C 1.88 -2.08 4.68
H 0.92 2.27 -3.01
H -1.69 -1.25 0.28
H -3.32 -0.31 -1.57
H 2.39 -2.12 -0.78
N -0.26 1.09 0.51
C 0.45 0.55 -1.76
C -1.09 2.35 -2.13
C 1.75 -0.12 -1.33
N -1.23 0.95 1.54
F 1.92 -3.38 4.52
H -1.31 3.33 -1.73
H 0.11 -2.95 -0.17
H -2.37 1.66 -0.47
H 1.21 -2.05 -2.07
N 1.94 0.22 5.44
C 1.13 -1.43 2.40
H 0.63 0.74 0.83
N 1.58 0.13 4.22
H 2.51 0.01 -2.11
C -0.94 -1.10 -0.49

NN[C@]12C[C@H](C#Cc3nnsc3F)CC[C@@H]1CC[C@@H]2C(F)F, C14H17F3N4S

Rotational constants (GHz): 0.486, 0.125, 0.115

39
NN[C@]12C[C@H](C#Cc3nnsc3F)CC[C@@H]1CC[C@@H]2C(F)F
N 0.64 0.57 0.69
H -2.61 -0.24 -0.02
H -2.04 -0.31 -2.62
H -1.82 1.68 -1.29
C -1.36 1.88 1.18
C -0.75 0.78 0.28
H -2.44 1.89 0.97
C -1.10 -1.38 -1.02
N 0.73 -0.27 1.85
N 4.66 -3.29 0.09
C 2.46 -3.27 -0.31
F 1.74 -5.56 -0.32
F -2.20 2.52 3.27
N 3.62 -2.57 -0.13
C -0.16 2.88 -0.73
C -0.72 3.19 0.68
C -1.57 -0.50 0.16
H -1.53 -1.08 1.09
C -1.02 -0.58 -2.34
C 2.66 -4.63 -0.20
H -1.48 0.67 3.00
C 0.17 -2.06 -0.75
C -1.28 1.69 2.67
H 1.00 -1.21 1.57
C -0.19 0.69 -2.20
H -0.44 3.64 -1.47
C 1.22 -2.62 -0.56
H -1.84 -2.18 -1.15
H 1.45 0.11 2.44
S 4.29 -4.95 0.11
H -0.23 1.26 -3.13
C -0.76 1.52 -1.06
H -0.62 -1.23 -3.12
H -1.47 3.99 0.65
H 0.93 2.83 -0.70
H 0.07 3.51 1.35
H 1.17 0.15 -0.07
H 0.87 0.45 -2.04
F -0.07 2.05 3.18